Vibrations, calculated (gas phase, harmonic)

C=Cc1c[nH]c2cc(Br)ccc12, C10H8BrN:

Vibrational wavenumbers, cm⁻¹: 34, 82, 142, 198, 214, 244, 291, 314, 385, 404, 422, 496, 571, 586, 606, 623, 694, 737, 764, 794, 809, 826, 859, 897, 910, 956, 1014, 1016, 1081, 1116, 1118, 1174, 1236, 1268, 1296, 1334, 1354, 1369, 1438, 1459, 1489, 1516, 1576, 1607, 1661, 1690, 3145, 3173, 3205, 3209, 3227, 3255, 3263, 3695
Zero-point energy: 399.8 kJ/mol
Entropy at 298.15 K (vibrations below 60 cm^-1 counted as 60): 426.1 J/(mol K)
Rotational constants (GHz): 1.966, 0.316, 0.273

CN(C)/N=C/C=C\Oc1ccccc1, C11H14N2O:

Vibrational wavenumbers, cm⁻¹: 22, 39, 44, 94, 119, 188, 202, 213, 236, 273, 282, 361, 384, 419, 420, 468, 504, 515, 562, 593, 622, 703, 711, 768, 793, 840, 849, 875, 911, 918, 947, 981, 999, 1016, 1039, 1052, 1062, 1069, 1098, 1118, 1164, 1171, 1186, 1191, 1240, 1279, 1300, 1308, 1324, 1353, 1360, 1431, 1444, 1462, 1492, 1492, 1495, 1514, 1522, 1530, 1613, 1640, 1649, 1699, 2972, 2987, 3089, 3098, 3142, 3152, 3158, 3182, 3186, 3193, 3204, 3209, 3214, 3216
Zero-point energy: 611.1 kJ/mol
Entropy at 298.15 K (vibrations below 60 cm^-1 counted as 60): 484.8 J/(mol K)
Rotational constants (GHz): 2.113, 0.233, 0.221